# Reaction enthalpies from bond strengths, calculated (gas phase, 298.15 K, bond dissociation enthalpies in kJ/mol, ±2 kJ/mol)

C=CN(COC)C(=O)O + N (ammonia) → COCN + C=CNC(=O)O
Broken: C-N in C=CN(COC)C(=O)O 333.4, N-H in N (ammonia) 448.6
Formed: C-N in COCN 367.7, N-H in C=CNC(=O)O 403.4
ΔH = 782.0 - 771.1 = 10.9 kJ/mol

CCc1cocc1SC + C (methane) → CC (ethane) + CSc1cocc1C
Broken: C-C in CCc1cocc1SC 327.2, C-H in C (methane) 438.0
Formed: C-C in CC (ethane) 376.5, C-H in CSc1cocc1C 377.4
ΔH = 765.2 - 753.9 = 11.3 kJ/mol